Calculated conformers (isolated molecules, atoms numbered as in the SMILES, hydrogens last, ±0.004 eV)

C[C@H]1CCC[C@H]2C[C@@H](Oc3cccc(NN)c3)CC[C@@]21C#N:

{"conformer": "1", "shape": "C7-C8-O9-C10 -75°; C8-O9-C10-C11 -8°; C13-C14-N15-N16 -159°; C14-N15-N16-H41 -84°; C1 on C2 equatorial; C7 on C6 equatorial; C19 on C20 equatorial; C21 on C20 axial; C5 on C6 equatorial; O9 on C8 equatorial; C21 on C20 axial; C2 on C20 equatorial", "delta_e_ev": 0.000}
{"conformer": "2", "shape": "C7-C8-O9-C10 -76°; C8-O9-C10-C11 -6°; C13-C14-N15-N16 25°; C14-N15-N16-H41 -83°; C1 on C2 equatorial; C7 on C6 equatorial; C19 on C20 equatorial; C21 on C20 axial; C5 on C6 equatorial; O9 on C8 equatorial; C21 on C20 axial; C2 on C20 equatorial", "delta_e_ev": 0.016}
{"conformer": "3", "shape": "C7-C8-O9-C10 -78°; C8-O9-C10-C11 -5°; C13-C14-N15-N16 -27°; C14-N15-N16-H41 -33°; C1 on C2 equatorial; C7 on C6 equatorial; C19 on C20 equatorial; C21 on C20 axial; C5 on C6 equatorial; O9 on C8 equatorial; C21 on C20 axial; C2 on C20 equatorial", "delta_e_ev": 0.017}
{"conformer": "4", "shape": "C7-C8-O9-C10 -172°; C8-O9-C10-C11 -121°; C13-C14-N15-N16 158°; C14-N15-N16-H41 -34°; C1 on C2 equatorial; C7 on C6 equatorial; C19 on C20 equatorial; C21 on C20 axial; C5 on C6 equatorial; O9 on C8 equatorial; C21 on C20 axial; C2 on C20 equatorial", "delta_e_ev": 0.080}
{"conformer": "5", "shape": "C7-C8-O9-C10 -166°; C8-O9-C10-C11 -171°; C13-C14-N15-N16 -20°; C14-N15-N16-H41 -91°; C1 on C2 equatorial; C7 on C6 equatorial; C19 on C20 equatorial; C21 on C20 axial; C5 on C6 equatorial; O9 on C8 equatorial; C21 on C20 axial; C2 on C20 equatorial", "delta_e_ev": 0.090}

NCCc1ccccc1:

{"conformer": "1", "shape": "H10-N1-C2-C3 179°; N1-C2-C3-C4 64°; C2-C3-C4-C5 -98°", "delta_e_ev": 0.000}
{"conformer": "2", "shape": "H10-N1-C2-C3 -57°; N1-C2-C3-C4 61°; C2-C3-C4-C5 -104°", "delta_e_ev": 0.013}
{"conformer": "3", "shape": "H10-N1-C2-C3 -59°; N1-C2-C3-C4 -180°; C2-C3-C4-C5 -88°", "delta_e_ev": 0.034}
{"conformer": "4", "shape": "H10-N1-C2-C3 179°; N1-C2-C3-C4 -179°; C2-C3-C4-C5 -90°", "delta_e_ev": 0.037}
{"conformer": "5", "shape": "H10-N1-C2-C3 171°; N1-C2-C3-C4 -72°; C2-C3-C4-C5 -103°", "delta_e_ev": 0.082}

O=C(O)[C@H]1CC[C@@H](S(=O)(=O)c2ccnnc2)N1:

{"conformer": "1", "shape": "O1-C2-O3-H18 1°; O1-C2-C4-C5 -136°; C6-C7-S8-O9 63°; C7-S8-C11-C12 -95°", "delta_e_ev": 0.000}
{"conformer": "2", "shape": "O1-C2-O3-H18 1°; O1-C2-C4-C5 -122°; C6-C7-S8-O9 160°; C7-S8-C11-C12 -94°", "delta_e_ev": 0.097}
{"conformer": "3", "shape": "O1-C2-O3-H18 1°; O1-C2-C4-C5 -133°; C6-C7-S8-O9 43°; C7-S8-C11-C12 -85°", "delta_e_ev": 0.113}
{"conformer": "4", "shape": "O1-C2-O3-H18 1°; O1-C2-C4-C5 -131°; C6-C7-S8-O9 41°; C7-S8-C11-C12 101°", "delta_e_ev": 0.117}
{"conformer": "5", "shape": "O1-C2-O3-H18 5°; O1-C2-C4-C5 132°; C6-C7-S8-O9 -53°; C7-S8-C11-C12 -98°", "delta_e_ev": 0.119}